Deprotonation enthalpies (computed, isolated molecules, 298.15 K, from a machine-learned potential, ±2 kJ/mol)

C#CC(C)CCO

ion formed	atom	deprotonation enthalpy (kJ/mol)
C#CC(C)CC[O-]	O	1557
[C-]#CC(C)CCO	C	1559

CC(=O)Nc1cnc(C#CN2CCCNC2)nc1

ion formed	atom	deprotonation enthalpy (kJ/mol)
CC(=O)[N-]c1cnc(C#CN2CCCNC2)nc1	N	1412
[CH2-]C(=O)Nc1cnc(C#CN2CCCNC2)nc1	C	1507

Nc1cc([N+](=O)[O-])on1

ion formed	atom	deprotonation enthalpy (kJ/mol)
[NH-]c1cc([N+](=O)[O-])on1	N	1450

COC(=O)c1cnc(O)nc1

ion formed	atom	deprotonation enthalpy (kJ/mol)
COC(=O)c1cnc([O-])nc1	O	1387

CN(C)c1nc2ccc(-c3ccccc3)cc2[nH]1

ion formed	atom	deprotonation enthalpy (kJ/mol)
CN(C)c1nc2ccc(-c3ccccc3)cc2[n-]1	N	1406

N#CC1CCCC1N

ion formed	atom	deprotonation enthalpy (kJ/mol)
N#C[C-]1CCCC1N	C	1551
N#CC1CCCC1[NH-]	N	1594